Bond strengths (calculated, gas phase, 298.15 K, ±0.5 kcal/mol):

CC1CCC(Br)C1:

bond  radicals formed                         bond dissociation enthalpy (kcal/mol)
C-C   methyl radical ([CH3]) + BrC1C[CH]CC1   86.4
C-Br  CC1C[CH]CC1 + bromine atom ([Br])       68.9
C-H   [CH2]C1CCC(Br)C1 + hydrogen atom ([H])  101.6
C-H   C[C]1CCC(Br)C1 + hydrogen atom ([H])    94.7
C-H   CC1[CH]CC(Br)C1 + hydrogen atom ([H])   96.8
C-H   CC1C[CH]C(Br)C1 + hydrogen atom ([H])   93.3
C-H   CC1CC[C](Br)C1 + hydrogen atom ([H])    95.6
C-H   CC1[CH]C(Br)CC1 + hydrogen atom ([H])   93.5

CC1CCC(C(C)C)C1:

bond  radicals formed                            bond dissociation enthalpy (kcal/mol)
C-C   methyl radical ([CH3]) + CC(C)C1C[CH]CC1   86.1
C-C   CC1C[CH]CC1 + isopropyl radical (C[CH]C)   84.1
C-C   C[CH]C1CCC(C)C1 + methyl radical ([CH3])   88.2
C-H   [CH2]C1CCC(C(C)C)C1 + hydrogen atom ([H])  101.3
C-H   C[C]1CCC(C(C)C)C1 + hydrogen atom ([H])    94.5
C-H   CC1[CH]CC(C(C)C)C1 + hydrogen atom ([H])   96.4
C-H   CC1C[CH]C(C(C)C)C1 + hydrogen atom ([H])   96.4
C-H   CC1CC[C](C(C)C)C1 + hydrogen atom ([H])    95.3
C-H   C[C](C)C1CCC(C)C1 + hydrogen atom ([H])    97.3
C-H   [CH2]C(C)C1CCC(C)C1 + hydrogen atom ([H])  101.6
C-H   CC1[CH]C(C(C)C)CC1 + hydrogen atom ([H])   96.8

CC1CCC(C2CC2)C1:

bond  radicals formed                             bond dissociation enthalpy (kcal/mol)
C-C   methyl radical ([CH3]) + [CH]1CCC(C2CC2)C1  86.4
C-C   CC1C[CH]CC1 + [CH]1CC1                      94.9
C-H   [CH2]C1CCC(C2CC2)C1 + hydrogen atom ([H])   101.5
C-H   C[C]1CCC(C2CC2)C1 + hydrogen atom ([H])     95.7
C-H   CC1[CH]CC(C2CC2)C1 + hydrogen atom ([H])    96.3
C-H   CC1C[CH]C(C2CC2)C1 + hydrogen atom ([H])    96.2
C-H   CC1CC[C](C2CC2)C1 + hydrogen atom ([H])     92.9
C-H   CC1CCC([C]2CC2)C1 + hydrogen atom ([H])     106.0
C-H   CC1CCC(C2[CH]C2)C1 + hydrogen atom ([H])    108.7
C-H   CC1[CH]C(C2CC2)CC1 + hydrogen atom ([H])    96.6

CC1CCC(CO)C1:

bond  radicals formed                            bond dissociation enthalpy (kcal/mol)
C-C   methyl radical ([CH3]) + OCC1C[CH]CC1      86.6
C-C   CC1C[CH]CC1 + [CH2]O                       83.2
C-O   [CH2]C1CCC(C)C1 + hydroxyl radical ([OH])  94.4
C-H   [CH2]C1CCC(CO)C1 + hydrogen atom ([H])     101.7
C-H   C[C]1CCC(CO)C1 + hydrogen atom ([H])       94.9
C-H   CC1[CH]CC(CO)C1 + hydrogen atom ([H])      96.9
C-H   CC1C[CH]C(CO)C1 + hydrogen atom ([H])      96.6
C-H   CC1CC[C](CO)C1 + hydrogen atom ([H])       95.5
C-H   CC1CCC([CH]O)C1 + hydrogen atom ([H])      95.2
O-H   CC1CCC(C[O])C1 + hydrogen atom ([H])       104.8
C-H   CC1[CH]C(CO)CC1 + hydrogen atom ([H])      97.0